## Conformers of C#C[C@H]1O[C@H]1[S@](C)=O (computed, gas phase, atoms numbered as in the SMILES, hydrogens last, machine-learned potential, ±0.004 eV)

| conformer | shape | ΔE (eV) |
| --- | --- | --- |
| 1 | O4-C5-S6-C7 -69° | 0.000 |
| 2 | O4-C5-S6-C7 150° | 0.161 |